**Calculated enthalpies of isomers (isolated molecules, 298.15 K, ±1 kJ/mol)**

C10H15BO2:

{"isomer": "C#CC[C@@H](C=C)C[C@@H](C=C)B(O)O", "delta_h_relative_to_the_lowest_isomer_listed_kj_per_mol": 0}
{"isomer": "C#CC[C@@H](C=C)C[C@H](C=C)B(O)O", "delta_h_relative_to_the_lowest_isomer_listed_kj_per_mol": 1}

C8H15BrF2N2O:

{"isomer": "CCO[C@@H]1C[C@](N)(Br)[C@@H](C(F)F)CN1", "delta_h_relative_to_the_lowest_isomer_listed_kj_per_mol": 0}
{"isomer": "CCO[C@@H]1C[C@@](N)(Br)[C@@H](C(F)F)CN1", "delta_h_relative_to_the_lowest_isomer_listed_kj_per_mol": 8}
{"isomer": "CCO[C@@H]1C[C@@](N)(Br)[C@H](C(F)F)CN1", "delta_h_relative_to_the_lowest_isomer_listed_kj_per_mol": 10}
{"isomer": "CCO[C@@H]1C[C@](N)(Br)[C@H](C(F)F)CN1", "delta_h_relative_to_the_lowest_isomer_listed_kj_per_mol": 20}